Computed isomers (isolated molecules, 298.15 K)

C13H14 (±2 kJ/mol)

isomer	ΔH relative to the lowest isomer listed (kJ/mol)
CCc1cccc2ccc(C)cc12	0.0
C=C/C=C(/c1ccccc1)C1CC1	223.7
C=CC[C@H]1C=C(c2ccccc2)C1	230.6
C=C(C)C=C=CCc1ccccc1	238.0
C#CC/C(C)=C\c1ccc(C)cc1	244.4
C#CC/C=C/c1cccc(CC)c1	253.4
C#CC/C=C(/C)Cc1ccccc1	262.2
CC#C[C@H]1CC[C@@H]1c1ccccc1	264.7
Cc1ccc(C=C=CC2CC2)cc1	268.9
C#CC/C=C/CCc1ccccc1	269.7
C(#CCC1CC1)Cc1ccccc1	293.5
C=C(C)C1=C[C@H]1Cc1ccccc1	312.2

C8H6N4O2S (±1 kJ/mol)

isomer	ΔH relative to the lowest isomer listed (kJ/mol)
Oc1cc(/N=C/c2nnncc2O)cs1	0.0
Oc1cc(/N=C\c2nnncc2O)cs1	48.5

C18H29N3SSi (±4 kJ/mol)

isomer	ΔH relative to the lowest isomer listed (kJ/mol)
C[Si](C)(C)c1cc(N)c(CSC2CCCCCC2)c2[nH]cnc12	0.0
C[Si](C)(C)[C@]12CCSCN[C@H]1CC[C@@H](/N=C/c1cccnc1)C2	157.3

C11H12O3 (±3 kJ/mol)

isomer	ΔH relative to the lowest isomer listed (kJ/mol)
C[C@H]1COC(=O)[C@@H]1Oc1ccccc1	0.0
C=CC[C@H]1COC(=O)[C@H]1c1ccco1	80.2
COC(=O)[C@H]1O[C@H]1Cc1ccccc1	82.3
O=C1OC[C@H](c2ccco2)[C@H]1C1CC1	101.6
O=C1OC[C@H](C2CC2)[C@H]1c1ccco1	105.0

C14H17BClN3O3S (±1.4 kJ/mol)

isomer	ΔH relative to the lowest isomer listed (kJ/mol)
COc1cccc(/C(CN)=C(/Cl)OB(O)c2nc[nH]c2SC)c1	0.0
COc1cccc(/C(CN)=C(\Cl)OB(O)c2nc[nH]c2SC)c1	8.7

C12H7F4N (±3 kJ/mol)

isomer	ΔH relative to the lowest isomer listed (kJ/mol)
Fc1ncccc1-c1ccc(C(F)(F)F)cc1	0.0
Fc1ccc(-c2ncccc2C(F)(F)F)cc1	31.1
Fc1ccc(-c2cccnc2C(F)(F)F)cc1	37.3

C10H21NO4S (±3 kJ/mol)

isomer	ΔH relative to the lowest isomer listed (kJ/mol)
CN[C@]1(S(=O)(=O)COC)COCCC[C@@H]1C	0.0
CCOCN(C)[C@H]1C[C@@H]1O[C@H](C)S(C)(=O)=O	45.8

C15H15NO3 (±1.2 kJ/mol)

isomer	ΔH relative to the lowest isomer listed (kJ/mol)
O=C[C@H]1CO[C@@H](OCc2ccc3ccccc3n2)C1	0.0
O=C[C@H]1CO[C@H](OCc2ccc3ccccc3n2)C1	4.8